Calculated conformers of CC(C)[C@@H]1CCCNC[C@H]1OCN1CCCC[C@H]1[N+](=O)[O-] (isolated molecules, atoms numbered as in the SMILES, hydrogens last, ±0.4 kJ/mol):

conformer	shape	ΔE (kJ/mol)
1	C1-C2-C4-C5 -74°; C9-C10-O11-C12 -73°; C10-O11-C12-N13 140°; O11-C12-N13-C14 161°; C17-C18-N19-O20 109°; C12 on N13 equatorial; N19 on C18 axial	0.00
2	C1-C2-C4-C5 60°; C9-C10-O11-C12 82°; C10-O11-C12-N13 -145°; O11-C12-N13-C14 -64°; C17-C18-N19-O20 83°; C12 on N13 equatorial; N19 on C18 axial	8.48
3	C1-C2-C4-C5 -76°; C9-C10-O11-C12 -134°; C10-O11-C12-N13 138°; O11-C12-N13-C14 163°; C17-C18-N19-O20 -78°; C12 on N13 equatorial; N19 on C18 axial	22.81
4	C1-C2-C4-C5 -176°; C9-C10-O11-C12 -72°; C10-O11-C12-N13 146°; O11-C12-N13-C14 73°; C17-C18-N19-O20 66°	27.49